# Reaction enthalpies from bond strengths, calculated (gas phase, 298.15 K, bond dissociation enthalpies in kJ/mol, machine-learned potential, ±2 kJ/mol)

CC(C)CCF + Br → CC(C)CCBr + F: ΔH -34.2 kJ/mol
  broken: C-F in CC(C)CCF 470.8, Br-H in Br 364.7
  formed: C-Br in CC(C)CCBr 299.4, F-H in F 570.3

CC(C)CCN(C)C + F → CC(C)CCF + CNC: ΔH 39.0 kJ/mol
  broken: C-N in CC(C)CCN(C)C 332.1, F-H in F 570.3
  formed: C-F in CC(C)CCF 470.8, N-H in CNC 392.6

CC(C)CC[N+](=O)[O-] + OO → O + CC(C)C(O)C[N+](=O)[O-]: ΔH -271.3 kJ/mol
  broken: H-C in CC(C)CC[N+](=O)[O-] 418.2, O-O in OO 209.5
  formed: H-O in O 496.4, C-O in CC(C)C(O)C[N+](=O)[O-] 402.6

CC(C)CCc1ccccc1 + CCl → CC + CC(Cl)CCc1ccccc1: ΔH -19.9 kJ/mol
  broken: C-C in CC(C)CCc1ccccc1 369.3, C-Cl in CCl 349.7
  formed: C-C in CC 376.5, C-Cl in CC(Cl)CCc1ccccc1 362.4

CCC + N → CN + CC: ΔH 45.8 kJ/mol
  broken: C-C in CCC 372.4, N-H in N 448.6
  formed: C-N in CN 352.4, C-H in CC 422.8